Bonds broken and formed, computed (isolated molecules, 298.15 K, bond dissociation enthalpies in kcal/mol, machine-learned potential, ±0.5 kcal/mol):

NC(=O)c1cscc1S + S (hydrogen sulfide) -> NS + O=Cc1cscc1S
Broken: N-C in NC(=O)c1cscc1S 98.5, S-H in S (hydrogen sulfide) 90.9
Formed: N-S in NS 66.6, C-H in O=Cc1cscc1S 91.2
ΔH = 189.4 - 157.8 = 31.6 kcal/mol

O=C(O)C1=CC(CO)C1 + Cl (hydrogen chloride) -> O=C(O)Cl + OCC1C=CC1
Broken: C-C in O=C(O)C1=CC(CO)C1 105.4, Cl-H in Cl (hydrogen chloride) 103.0
Formed: C-Cl in O=C(O)Cl 84.1, C-H in OCC1C=CC1 111.3
ΔH = 208.4 - 195.4 = 13.0 kcal/mol

BrCN=CCC1CC1 + Cl (hydrogen chloride) -> ClC=NCBr + CC1CC1 (methylcyclopropane)
Broken: C-C in BrCN=CCC1CC1 89.2, Cl-H in Cl (hydrogen chloride) 103.0
Formed: C-Cl in ClC=NCBr 87.1, C-H in CC1CC1 (methylcyclopropane) 98.5
ΔH = 192.2 - 185.6 = 6.6 kcal/mol

CNC(=O)C(N)C#N + O (water) -> NO (hydroxylamine) + CNC(=O)CC#N
Broken: N-C in CNC(=O)C(N)C#N 75.3, O-H in O (water) 118.6
Formed: N-O in NO (hydroxylamine) 63.6, C-H in CNC(=O)CC#N 91.7
ΔH = 193.9 - 155.3 = 38.6 kcal/mol